# Computed geometry and vibrations (isolated molecules, Å, at the energy minimum)

## CP(C)[C@H]1CN[C@H](C(=O)O)N[C@@H]1OCCl, C8H16ClN2O3P

31
CP(C)[C@H]1CN[C@H](C(=O)O)N[C@@H]1OCCl C8H16ClN2O3P
C 1.6897 -0.6667 2.4811
H 1.3036 3.0337 1.8674
C -0.4448 -0.7466 0.2025
H 0.1685 -2.1773 -1.1232
C 0.4312 -0.3801 -2.0427
O -1.4098 -1.5577 -3.0585
C -2.5212 -1.8023 -0.2695
C -0.0104 0.6534 0.6040
N 0.3920 -1.2267 -0.8600
O -1.1210 0.5804 -3.6211
H -0.4875 1.2557 -3.3125
N 0.6853 1.0204 -1.7593
H 0.6805 1.9506 3.1283
H 1.6670 1.1257 -1.5358
H -3.5064 -1.5831 -0.6603
C -0.8160 -0.5207 -2.9346
H -0.7056 1.0068 1.3690
C -0.1072 1.5438 -0.6375
H 2.5574 -0.5695 3.1330
C 1.5010 2.1213 2.4297
H 0.7874 -0.6571 3.0950
H -2.0095 -2.5274 -0.8955
H -1.1489 1.6176 -0.9512
H -0.3763 -1.4477 1.0329
H 0.2477 2.5527 -0.4288
O -1.8407 -0.6129 -0.1410
Cl -2.7743 -2.6148 1.3304
P 1.7268 0.7114 1.2714
H 2.4213 2.2737 2.9923
H 1.7668 -1.6204 1.9622
H 1.2532 -0.7361 -2.6679

Harmonic vibrations (cm^-1): 36, 54, 59, 80, 84, 128, 133, 155, 191, 205, 227, 240, 249, 272, 311, 321, 350, 387, 442, 476, 520, 547, 586, 614, 679, 690, 710, 729, 745, 754, 798, 823, 828, 852, 876, 895, 921, 927, 947, 963, 966, 1012, 1029, 1096, 1109, 1130, 1160, 1190, 1217, 1231, 1263, 1289, 1308, 1317, 1331, 1338, 1346, 1365, 1380, 1397, 1424, 1430, 1467, 1471, 1478, 1485, 1499, 1502, 1515, 1523, 1837, 3024, 3027, 3051, 3053, 3060, 3097, 3105, 3106, 3113, 3114, 3124, 3132, 3191, 3526, 3547, 3562
Zero-point energy: 6.927 eV
Entropy at 298.15 K (vibrations below 60 cm^-1 counted as 60): 540.0 J/(mol K)
Rotational constants (GHz): 0.533, 0.414, 0.268

## CP(C)[C@H]1CN[C@@H](C(=O)O)N[C@H]1OCCl, C8H16ClN2O3P

31
CP(C)[C@H]1CN[C@@H](C(=O)O)N[C@H]1OCCl C8H16ClN2O3P
C 1.8113 -1.6938 -0.0795
H -2.8444 -0.3725 2.2667
H -2.6356 2.8192 1.5531
O 1.2026 -2.3060 -2.3752
H 0.5268 1.9409 -2.8451
C 0.7588 0.4915 0.1055
N 1.9044 -0.3121 0.4127
H -0.9309 2.8738 1.1349
H -3.5185 -1.0184 0.7533
P -2.0182 0.8484 0.2891
O 0.5922 0.6508 -1.3257
N 0.6160 -2.3616 0.3571
C -1.7288 2.2190 1.4845
H -1.4731 1.8501 2.4795
H 0.6972 -2.5193 1.3534
H -4.1315 0.4944 1.4070
Cl 2.5107 2.4637 -1.6732
C -0.5964 -1.5862 0.0914
H 0.2145 2.6691 -1.2329
H 2.7423 0.1340 0.0593
H 2.6711 -2.2283 0.3261
H 0.9191 1.4797 0.5403
O 3.1233 -1.2169 -1.9730
C -3.2336 -0.1099 1.2809
C -0.5061 -0.1643 0.6522
H -0.7508 -1.5563 -0.9871
C 0.7763 1.9217 -1.7913
C 1.9556 -1.7870 -1.6019
H -1.4349 -2.1222 0.5325
H -0.3874 -0.2222 1.7403
H 3.1678 -1.2793 -2.9347

Harmonic vibrations (cm^-1): 25, 37, 56, 78, 81, 96, 128, 153, 194, 198, 218, 226, 255, 282, 296, 315, 333, 373, 410, 452, 472, 540, 566, 587, 645, 660, 670, 688, 726, 741, 765, 798, 825, 864, 874, 881, 901, 916, 964, 969, 996, 1014, 1041, 1079, 1123, 1142, 1165, 1173, 1207, 1210, 1250, 1285, 1307, 1316, 1322, 1332, 1345, 1356, 1376, 1395, 1398, 1425, 1466, 1471, 1476, 1484, 1496, 1505, 1511, 1517, 1836, 3010, 3022, 3024, 3062, 3070, 3070, 3072, 3110, 3111, 3121, 3121, 3131, 3177, 3528, 3529, 3781
Zero-point energy: 6.894 eV
Entropy at 298.15 K (vibrations below 60 cm^-1 counted as 60): 547.0 J/(mol K)
Rotational constants (GHz): 0.612, 0.397, 0.279

## CP(C)[C@H]1CN[C@@H](C(=O)O)N[C@@H]1OCCl, C8H16ClN2O3P

31
CP(C)[C@H]1CN[C@@H](C(=O)O)N[C@@H]1OCCl C8H16ClN2O3P
N -1.2108 -0.6678 1.3506
O -1.4944 -0.8295 -0.9521
H 1.7220 0.7050 1.0541
H 1.9708 1.6407 -2.7475
H -3.3409 -0.7968 -1.7143
H 1.2143 1.0420 3.4646
H -0.8619 -0.6145 3.3820
C 1.4183 1.3264 -1.8622
H 0.6096 -2.2353 -2.8264
N 0.9637 -0.6633 2.4177
O 0.6123 1.7979 3.3418
C 0.7334 -0.8382 -0.0876
H 2.5554 -0.8360 1.0819
H -3.1134 0.2816 -0.2996
H 1.8009 1.9024 -1.0197
H -0.6541 0.8235 -0.0688
C -2.6577 -0.1375 -1.1944
H -0.2358 -0.6973 -3.0829
H 1.3070 -1.0270 -3.9033
O -1.3293 2.0081 2.2642
Cl -2.4061 1.2804 -2.2900
H -2.1346 -0.2631 1.4591
P 1.7371 -0.4656 -1.6124
H 0.3645 1.5571 -2.0106
C -0.6668 -0.2683 0.0529
C -0.4098 -0.2125 2.4724
C 0.7396 -1.1651 -2.9827
C 1.5695 -0.3772 1.1138
H 0.9889 -1.6591 2.5924
C -0.4295 1.3177 2.6564
H 0.6379 -1.9286 -0.0495

Harmonic vibrations (cm^-1): 34, 40, 50, 72, 92, 98, 144, 162, 197, 206, 214, 232, 242, 274, 287, 333, 349, 388, 418, 445, 482, 512, 550, 581, 644, 684, 700, 732, 755, 770, 788, 825, 834, 861, 880, 896, 917, 938, 969, 1001, 1011, 1025, 1043, 1109, 1123, 1140, 1174, 1194, 1210, 1227, 1253, 1303, 1312, 1321, 1335, 1336, 1350, 1372, 1382, 1387, 1416, 1428, 1463, 1473, 1477, 1484, 1489, 1500, 1504, 1517, 1841, 2990, 3024, 3034, 3037, 3041, 3054, 3080, 3114, 3119, 3122, 3132, 3152, 3180, 3506, 3539, 3601
Zero-point energy: 6.913 eV
Entropy at 298.15 K (vibrations below 60 cm^-1 counted as 60): 543.4 J/(mol K)
Rotational constants (GHz): 0.592, 0.383, 0.293